Computed dissociation curves (isolated molecules, molecules kept rigid in the shapes that they have in contact, zero with the same shapes far apart, ±0.1 kcal/mol):

CONC(N)=S and CN(C)C, H···N:

| distance (Å) | energy (kcal/mol) |
| --- | --- |
| 1.48 | -4.5 |
| 1.68 | -10.1 |
| 1.88 | -11.3 |
| 2.08 | -10.6 |
| 2.28 | -9.2 |
| 2.58 | -7.0 |
| 2.88 | -5.1 |
| 3.38 | -2.9 |
| 3.88 | -1.7 |
| 4.88 | -0.6 |
| 5.88 | -0.3 |
| 7.88 | -0.1 |

O=C=CC=O and c1cc[nH]c1, O···N:

| distance (Å) | energy (kcal/mol) |
| --- | --- |
| 2.54 | -4.1 |
| 2.74 | -7.6 |
| 2.94 | -8.3 |
| 3.14 | -7.9 |
| 3.34 | -7.0 |
| 3.64 | -5.5 |
| 3.94 | -4.2 |
| 4.44 | -2.6 |
| 4.94 | -1.7 |
| 5.94 | -0.7 |
| 6.94 | -0.4 |
| 8.94 | -0.1 |

OC=O and Nc1ccccc1, H···N:

| distance (Å) | energy (kcal/mol) |
| --- | --- |
| 1.41 | -4.2 |
| 1.61 | -10.3 |
| 1.81 | -11.7 |
| 2.01 | -11.0 |
| 2.21 | -9.5 |
| 2.51 | -7.2 |
| 2.81 | -5.3 |
| 3.31 | -3.1 |
| 3.81 | -1.9 |
| 4.81 | -0.8 |
| 5.81 | -0.4 |
| 7.81 | -0.1 |

C[P@@H]CC(=O)O and S, H···S:

| distance (Å) | energy (kcal/mol) |
| --- | --- |
| 2.03 | -2.7 |
| 2.23 | -5.1 |
| 2.43 | -5.7 |
| 2.63 | -5.4 |
| 2.83 | -4.7 |
| 3.13 | -3.6 |
| 3.43 | -2.7 |
| 3.93 | -1.6 |
| 4.43 | -1.0 |
| 5.43 | -0.4 |
| 6.43 | -0.2 |
| 8.43 | -0.1 |

C#N and CS(C)=O, H···O:

| distance (Å) | energy (kcal/mol) |
| --- | --- |
| 1.54 | -3.6 |
| 1.74 | -7.2 |
| 1.94 | -8.0 |
| 2.14 | -7.6 |
| 2.34 | -6.7 |
| 2.64 | -5.3 |
| 2.94 | -4.1 |
| 3.44 | -2.7 |
| 3.94 | -1.8 |
| 4.94 | -0.9 |
| 5.94 | -0.5 |
| 7.94 | -0.2 |

[SH-] and Oc1ccccn1, S···H:

| distance (Å) | energy (kcal/mol) |
| --- | --- |
| 1.57 | -11.6 |
| 1.77 | -20.0 |
| 1.97 | -21.8 |
| 2.17 | -20.8 |
| 2.37 | -18.6 |
| 2.67 | -14.9 |
| 2.97 | -11.6 |
| 3.47 | -7.5 |
| 3.97 | -4.9 |
| 4.97 | -2.1 |
| 5.97 | -0.9 |
| 7.97 | -0.3 |